Isomers of C6H9BrO3, computed (isolated molecules, 298.15 K, ±0.2 kcal/mol):

isomer: relative enthalpy (kcal/mol)
CC(=O)O[C@@H]1CO[C@H](Br)C1: 0.2
CC(=O)O[C@@H]1CO[C@@H](Br)C1: 0.0